# Geometry and vibrations (calculated, gas phase, Å, at the energy minimum)

## C1C[C@@H]2CS[C@@H](CS[C@@H]3CSC[C@@H]4CCOC[C@H]43)C[C@H]2C1, C17H28OS3

Frequencies (harmonic, cm-1): 18, 24, 36, 61, 71, 89, 115, 135, 144, 163, 184, 196, 230, 242, 273, 286, 292, 320, 321, 333, 358, 359, 369, 401, 403, 465, 474, 494, 505, 519, 595, 604, 627, 651, 743, 756, 763, 776, 783, 794, 802, 819, 846, 862, 884, 888, 917, 929, 933, 935, 974, 976, 998, 1019, 1020, 1032, 1049, 1058, 1076, 1083, 1094, 1104, 1107, 1118, 1127, 1138, 1145, 1157, 1160, 1167, 1181, 1187, 1193, 1218, 1220, 1232, 1244, 1250, 1258, 1266, 1284, 1287, 1290, 1292, 1309, 1312, 1316, 1321, 1328, 1333, 1334, 1342, 1356, 1358, 1366, 1381, 1383, 1392, 1397, 1400, 1411, 1426, 1463, 1466, 1470, 1472, 1480, 1483, 1494, 1498, 1500, 1510, 1521, 2972, 2975, 2977, 2997, 3006, 3009, 3010, 3012, 3026, 3027, 3032, 3038, 3038, 3039, 3041, 3050, 3058, 3066, 3077, 3089, 3093, 3093, 3095, 3098, 3106, 3107, 3116, 3135
Zero-point energy: 270.2 kcal/mol
Entropy at 298.15 K (vibrations below 60 cm^-1 counted as 60): 618.5 J/(mol K)
Rotational constants (GHz): 0.433, 0.119, 0.113

49
C1C[C@@H]2CS[C@@H](CS[C@@H]3CSC[C@@H]4CCOC[C@H]43)C[C@H]2C1 C17H28OS3
S 0.02 -1.77 -0.99
H -0.02 -3.68 0.37
H 2.67 2.94 -1.09
H -2.95 -1.45 0.88
H 4.50 3.14 2.18
C 1.93 3.77 1.44
H -2.56 -3.68 2.07
H -0.62 -2.29 1.28
C 2.76 2.57 1.02
C 4.25 2.88 1.15
C -4.42 -2.64 -0.13
S 0.16 3.41 1.46
H 6.14 1.92 0.70
H 3.19 0.10 -0.11
C 2.46 2.10 -0.41
H 0.25 3.69 -0.92
H 2.53 1.74 1.70
H 0.79 0.86 0.10
C 0.04 2.85 -0.25
C -4.31 -3.88 0.80
H 2.19 4.08 2.46
H -2.14 -3.73 -0.94
H 4.90 0.84 1.36
H 2.12 4.61 0.77
C -2.67 -1.06 -1.20
H -1.00 2.56 -0.39
H -4.87 -3.73 1.72
H -1.11 -0.02 -3.13
H -3.38 -0.23 -1.24
C 3.40 0.96 -0.76
C 0.99 1.70 -0.56
H -2.49 -5.11 1.05
H -1.23 0.06 -0.08
C -0.97 0.49 -2.17
H -1.69 1.31 -2.13
C -2.80 -4.07 1.08
C -0.68 -2.81 0.32
C 5.08 1.69 0.69
C -3.04 -2.00 -0.07
H -5.21 -1.96 0.16
C -1.27 -0.48 -1.03
H -2.73 -1.59 -2.15
H 3.27 0.64 -1.79
H -4.62 -2.96 -1.16
H 4.50 3.74 0.52
O 4.76 1.33 -0.64
C -2.11 -3.21 0.02
S 0.72 1.13 -2.27
H -4.73 -4.76 0.31

## C[C@@H]1C(=O)N[C@@H]1CC#N, C6H8N2O

Frequencies (harmonic, cm-1): 57, 74, 116, 192, 208, 250, 345, 368, 397, 479, 516, 550, 694, 743, 828, 850, 916, 946, 1008, 1053, 1076, 1133, 1164, 1199, 1208, 1239, 1285, 1335, 1357, 1393, 1414, 1421, 1468, 1504, 1511, 1861, 2298, 3045, 3066, 3070, 3093, 3120, 3127, 3132, 3614
Zero-point energy: 85.4 kcal/mol
Entropy at 298.15 K (vibrations below 60 cm^-1 counted as 60): 393.7 J/(mol K)
Rotational constants (GHz): 3.228, 1.040, 0.847

17
C[C@@H]1C(=O)N[C@@H]1CC#N C6H8N2O
O 0.88 2.06 1.96
H 1.22 -1.13 2.38
C 1.06 -0.04 0.55
H -0.51 2.39 -0.52
H 0.82 -2.14 1.00
C 0.24 0.28 -0.73
C 0.64 -1.17 1.46
C -1.80 0.01 -2.06
H -0.41 -1.11 1.74
C -0.98 -0.60 -1.01
H -0.67 -1.59 -1.33
H -1.59 -0.70 -0.12
N -2.42 0.53 -2.89
C 0.66 1.38 1.01
N -0.08 1.57 -0.14
H 2.13 -0.09 0.34
H 0.85 0.35 -1.63

## O=C(C[C@@H]([C@@H]1CCOC1)n1cnnc1)c1n[nH]c2cnnnc12, C13H14N8O2

Frequencies (harmonic, cm-1): 16, 29, 46, 63, 79, 95, 99, 112, 116, 137, 170, 225, 230, 279, 286, 293, 325, 384, 405, 408, 423, 482, 497, 528, 565, 615, 623, 628, 656, 678, 689, 694, 715, 733, 787, 808, 829, 835, 853, 864, 894, 915, 931, 950, 956, 959, 964, 966, 979, 1006, 1015, 1030, 1065, 1088, 1125, 1126, 1130, 1147, 1166, 1195, 1205, 1226, 1234, 1239, 1262, 1268, 1285, 1289, 1292, 1318, 1326, 1335, 1360, 1370, 1372, 1393, 1401, 1410, 1432, 1437, 1473, 1475, 1490, 1498, 1499, 1517, 1529, 1554, 1576, 1642, 1749, 3002, 3014, 3047, 3051, 3076, 3079, 3108, 3129, 3135, 3140, 3195, 3263, 3271, 3654
Zero-point energy: 179.5 kcal/mol
Entropy at 298.15 K (vibrations below 60 cm^-1 counted as 60): 586.7 J/(mol K)
Rotational constants (GHz): 0.494, 0.191, 0.168

37
O=C(C[C@@H]([C@@H]1CCOC1)n1cnnc1)c1n[nH]c2cnnnc12 C13H14N8O2
C -2.22 1.21 2.80
N -2.54 0.99 -0.73
C -1.22 0.24 2.73
C 0.58 -1.56 -2.68
H -2.25 3.12 1.86
C 2.59 -1.56 -1.35
C 1.06 0.25 1.41
N -0.39 0.84 -1.18
C -0.83 2.10 -1.43
N -2.47 -1.24 3.90
N -3.47 -0.34 4.02
H -1.52 -0.84 -0.43
H 2.24 -3.53 -2.18
H 2.91 -1.98 -0.40
N -1.76 2.29 2.13
H 1.52 0.90 -1.95
N -1.36 -0.98 3.27
H 0.60 -1.60 -0.50
H 3.56 -2.66 -2.99
O 1.70 -1.97 -3.44
C -3.38 0.87 3.49
H 1.55 2.00 0.25
C -0.18 0.85 1.95
H -0.11 -2.40 -2.55
O 1.52 -0.77 1.88
H 2.72 0.66 0.17
H 0.07 -0.77 -3.24
H 3.25 -0.72 -1.59
C 1.13 -1.09 -1.31
H -0.19 2.89 -1.79
H -4.23 1.52 3.61
C 2.60 -2.54 -2.50
C 1.01 0.41 -1.11
C -1.50 0.19 -0.73
N -0.55 2.07 1.60
N -2.11 2.22 -1.18
C 1.67 0.91 0.19

## O=C(C[C@@H]([C@H]1CCOC1)n1cnnc1)c1n[nH]c2cnnnc12, C13H14N8O2

Frequencies (harmonic, cm-1): 20, 34, 36, 47, 70, 83, 92, 106, 118, 136, 167, 188, 217, 223, 280, 289, 326, 355, 384, 410, 415, 466, 502, 512, 594, 603, 628, 643, 656, 671, 688, 693, 695, 726, 785, 795, 823, 833, 857, 875, 917, 929, 932, 933, 953, 958, 974, 979, 990, 1010, 1025, 1070, 1086, 1095, 1120, 1131, 1134, 1152, 1161, 1195, 1199, 1210, 1233, 1238, 1252, 1260, 1289, 1292, 1303, 1315, 1321, 1349, 1362, 1368, 1375, 1387, 1392, 1420, 1428, 1440, 1468, 1481, 1494, 1494, 1495, 1531, 1540, 1552, 1578, 1643, 1758, 3005, 3019, 3034, 3047, 3055, 3063, 3082, 3113, 3124, 3130, 3197, 3261, 3275, 3666
Zero-point energy: 179.2 kcal/mol
Entropy at 298.15 K (vibrations below 60 cm^-1 counted as 60): 594.9 J/(mol K)
Rotational constants (GHz): 0.508, 0.188, 0.175

37
O=C(C[C@@H]([C@H]1CCOC1)n1cnnc1)c1n[nH]c2cnnnc12 C13H14N8O2
C 2.61 -0.53 -0.73
N -0.66 -0.60 -0.37
N -0.33 -2.16 -1.89
N 2.53 0.78 -1.02
H 0.50 0.78 2.50
H -1.21 2.01 0.22
H -1.24 -0.70 1.59
H -1.21 2.65 2.50
C -3.09 0.97 0.38
H -3.46 0.06 0.84
H -0.76 -2.69 0.12
C 1.45 -0.89 1.62
N 2.54 -2.57 0.22
C -0.60 -1.94 -0.63
C -1.94 1.88 2.24
C -0.77 0.04 0.94
C -0.39 -0.02 -1.58
H 1.11 1.10 0.86
O -3.24 2.46 2.18
H -3.16 0.87 -0.70
C 0.62 0.37 1.50
H -1.93 1.11 3.02
N 2.97 1.18 -2.18
H -0.34 1.04 -1.74
N 3.11 -2.65 -0.99
N 3.49 0.33 -3.09
H -4.90 2.00 1.08
N -0.19 -0.93 -2.50
C -3.83 2.18 0.92
H 3.34 -3.56 -1.35
O 1.41 -1.58 2.61
H 4.02 -1.57 -3.63
C 3.59 -0.96 -2.84
C 3.16 -1.45 -1.62
H -3.72 3.04 0.26
C 2.22 -1.29 0.41
C -1.67 1.26 0.87

## O=C(Cn1cnnc1OC(F)(F)F)O[C@@H]1CCCOC1, C10H12F3N3O4

Frequencies (harmonic, cm-1): 7, 11, 26, 55, 62, 76, 82, 100, 136, 194, 217, 223, 240, 271, 331, 346, 379, 395, 429, 435, 457, 493, 514, 554, 592, 624, 662, 687, 695, 703, 718, 783, 824, 832, 845, 873, 878, 904, 922, 929, 973, 976, 999, 1006, 1041, 1044, 1065, 1099, 1150, 1168, 1195, 1228, 1234, 1238, 1247, 1255, 1275, 1291, 1297, 1298, 1336, 1366, 1368, 1376, 1397, 1404, 1410, 1426, 1428, 1467, 1484, 1488, 1490, 1495, 1511, 1565, 1608, 1812, 2978, 2987, 3039, 3052, 3086, 3091, 3100, 3109, 3116, 3119, 3140, 3271
Zero-point energy: 150.3 kcal/mol
Entropy at 298.15 K (vibrations below 60 cm^-1 counted as 60): 573.4 J/(mol K)
Rotational constants (GHz): 0.577, 0.195, 0.159

32
O=C(Cn1cnnc1OC(F)(F)F)O[C@@H]1CCCOC1 C10H12F3N3O4
H -3.00 1.08 1.87
N 4.57 0.58 -2.00
C 1.87 -0.95 -0.16
O -2.73 -2.22 1.33
F 3.44 3.67 0.72
C -3.34 -1.04 1.83
H -1.78 -1.02 -1.66
H -1.63 1.09 -0.29
O 2.27 1.82 0.30
C 0.52 -0.62 -0.77
C -2.51 0.18 1.49
O 0.36 0.11 -1.71
H -3.27 0.48 -0.50
H 4.02 -1.47 -2.02
N 2.92 -0.15 -0.73
C -2.31 0.28 -0.02
O -0.44 -1.27 -0.11
H 2.10 -2.00 -0.34
H 1.82 -0.80 0.92
H -3.61 -2.13 -0.53
C 2.28 3.19 0.31
H -3.44 -1.18 2.90
N 4.06 1.66 -1.29
C 3.87 -0.47 -1.65
C -1.79 -1.04 -0.57
H -4.35 -0.94 1.39
F 1.99 3.69 -0.87
C 3.09 1.19 -0.57
H -2.16 -3.15 -0.36
C -2.62 -2.20 -0.07
F 1.34 3.55 1.18
H -1.54 0.10 2.00